Computed geometry (isolated molecules, Å, at the energy minimum)

CCC[C@@](C)(c1cc(C)cc(C#N)c1)[C@@H](C(=O)CC(F)F)N(C)C, C19H26F2N2O

Rotational constants (GHz): 0.240, 0.180, 0.147

50
C19H26F2N2O
C -0.0833 4.2728 -2.2921
H 1.1999 2.6913 -0.6285
O -1.6138 -1.3700 0.7908
H 0.0617 1.2822 1.5029
H -3.0417 -0.6285 -2.9408
H 3.0424 -1.2130 -1.5040
H -3.9942 -0.7454 1.4762
H 0.6595 -1.9670 3.8961
C -3.5884 -0.1550 2.2930
H 2.9671 0.0218 0.9837
C 0.2375 0.7925 -0.9982
H 2.6080 -3.6699 -1.2168
C 2.1320 -3.0902 -2.0085
H 2.7127 -3.2278 -2.9193
F -4.5387 0.7288 2.7023
H -1.9198 1.0496 2.8362
C 0.4475 2.1576 -1.1895
H 1.7871 -1.9346 0.4715
C 1.0046 0.0238 0.0801
N 0.1026 5.4084 -2.4244
H 1.5695 -1.0588 -2.4343
F -3.3481 -0.9912 3.3361
C 2.3683 0.6742 0.3494
C 1.2405 -1.4418 -0.3328
H 0.1401 -2.2984 2.2416
H 0.2920 -1.9692 -0.4144
C -0.3137 2.8663 -2.1201
H -2.5707 1.3815 1.2280
C -2.3294 0.5870 1.9393
N 0.5802 -0.2968 2.6686
H 2.5383 0.4042 3.1622
C -2.5490 0.1458 -3.5261
H 1.8541 -2.0040 2.5952
C 0.8267 -1.7137 2.8485
C 0.1412 0.1976 1.3753
C 2.0371 -1.6202 -1.6232
H 1.3849 0.2706 4.4935
C -1.2983 -0.3105 1.2884
C -0.7532 0.1731 -1.7667
H 2.9135 0.8385 -0.5783
H -1.8752 2.7958 -3.5913
C 1.4840 0.5298 3.4387
H 2.2762 1.6327 0.8598
H -2.0859 -0.3356 -4.3880
H 1.1402 -3.5119 -2.1744
H 1.2209 1.5801 3.3214
H -3.3063 0.8338 -3.8961
C -1.5177 0.8667 -2.7045
H -0.9483 -0.8814 -1.6292
C -1.2946 2.2284 -2.8770

CCC[C@@](C)(c1nc(O)ns1)[C@@H]([C@@H](C)Br)S(=O)(=O)Nc1cn[nH]c1, C13H20BrN5O3S2

Rotational constants (GHz): 0.205, 0.151, 0.139

44
C13H20BrN5O3S2
C -0.1450 -1.5849 0.8940
H 2.4940 -0.1614 -0.8429
H -3.6901 -1.1399 1.9089
H 4.4720 -3.1970 -0.2317
H 1.4359 -1.3763 -1.5300
H 1.0452 2.8510 4.5783
C 3.9087 -2.3853 -0.6887
H -0.4125 -2.3404 0.1562
C 2.6344 -2.0905 0.0900
C 0.9224 1.4083 -2.7540
N 0.3135 0.9478 2.2534
C -3.4327 -0.0821 -0.0553
C 0.6365 -0.4429 0.2278
C 1.1199 0.4540 1.3490
N -2.6526 -0.9587 -0.8377
O 0.3972 2.3325 4.0905
H -2.4567 -1.8581 -0.4281
H -5.0978 2.4575 0.7752
O -1.9836 0.6053 -2.6000
C -0.3090 0.4776 -0.6181
H 4.5545 -1.5072 -0.7243
C 1.0436 1.7331 3.0899
H 0.0831 1.3892 -3.4413
H 1.4662 0.4686 -2.8430
H 2.8900 -1.8107 1.1141
H 2.0315 -2.9969 0.1552
C -3.9391 1.1491 -0.4142
H 1.5875 2.2223 -3.0337
C 0.4587 1.6163 -1.3222
H 3.6791 -2.6714 -1.7153
N 2.3329 1.8848 2.9090
H -3.8481 1.7182 -1.3205
H -1.0036 0.9323 0.0929
C 1.8221 -0.9882 -0.5880
H -1.0321 -1.1985 1.3925
H 1.3148 1.8514 -0.6956
O -0.7734 -1.5460 -2.2904
C -3.8664 -0.2921 1.2687
S -1.4197 -0.3915 -1.7515
Br -0.5769 3.2786 -1.2265
N -4.5994 0.7286 1.7007
H 0.4761 -2.0604 1.6502
S 2.7355 0.9899 1.5842
N -4.6166 1.5842 0.6721